Computed isomers (gas phase, 298.15 K):

C6H9F2NO (±0.2 kcal/mol):

isomer: enthalpy above the lowest of these (kcal/mol)
- N[C@@]12CC[C@@H](C(F)F)[C@@H]1O2: 1.2
- N[C@@]12CC[C@H](C(F)F)[C@@H]1O2: 0.0

C8H21O2PSi (±0.2 kcal/mol):

- CP(C)C[C@@H](O)[C@H](O)[Si](C)(C)C: 0.2
- CP(C)C[C@@H](O)[C@@H](O)[Si](C)(C)C: 0.0

C8H12Si (±0.4 kcal/mol):

- C#CCC1=CCC[C@@H]1[SiH3]: 63.8
- [SiH3]C1=C[C@@H]2C=CC[C@H]1C2: 36.3
- C[C@@H]([SiH3])c1ccccc1: 11.7
- C[SiH2]Cc1ccccc1: 0.0

C6H9N5 (±0.5 kcal/mol):

- N[C@@H](c1ccnnn1)[C@H]1CN1: 36.0
- CNc1nn(C#N)cc1CN: 0.0

C15H27NO6S (±0.3 kcal/mol):

- CO[C@@H]1C[C@@H]2C[C@@H](CN[C@H]3CCCO3)[C@H]([C@H](O)S(C)(=O)=O)[C@H]2O1: 10.2
- CO[C@@H]1C[C@@H]2C[C@H](CN[C@H]3CCCO3)[C@H]([C@@H](O)S(C)(=O)=O)[C@H]2O1: 8.5
- CO[C@@H]1C[C@H]2C[C@@H](CN[C@@H]3CCCO3)[C@@H]([C@H](O)S(C)(=O)=O)[C@H]2O1: 2.7
- CO[C@@H]1C[C@@H]2C[C@@H](CN[C@H]3CCCO3)[C@@H]([C@H](O)S(C)(=O)=O)[C@@H]2O1: 0.0

C12H18O2Si (±0.7 kcal/mol):

- C=CO[C@@H](/C=C/[Si](C)(C)C)c1ccco1: 55.9
- C[Si](C)(C)CO/C=C\Oc1ccccc1: 42.2
- C[Si](C)(C)[C@@H](O)/C=C\Oc1ccccc1: 30.9
- C[Si](C)(C)/C=C/[C@@H](O)Oc1ccccc1: 22.3
- C[Si](C)(C)C/C(O)=C/Oc1ccccc1: 20.5
- COc1ccc(C(=O)C[Si](C)(C)C)cc1: 8.3
- C[Si](C)(C)[C@@H](O)C(=O)Cc1ccccc1: 5.9
- C[Si](C)(C)CC(=O)[C@@H](O)c1ccccc1: 0.0

C11H11F (±0.5 kcal/mol):

- FC=C=CCCc1ccccc1: 25.3
- FCC#CCCc1ccccc1: 23.6
- FCC=C=CCc1ccccc1: 22.3
- C#CCCCc1ccc(F)cc1: 20.0
- CC#CCCc1ccc(F)cc1: 17.1
- Cc1ccc(C=C=CCF)cc1: 17.0
- CCC=C=Cc1ccc(F)cc1: 15.4
- C=CC/C=C/c1ccc(F)cc1: 7.4
- C=C/C=C/Cc1ccc(F)cc1: 5.3
- FC/C=C/C=C/c1ccccc1: 3.8
- Cc1ccc(/C=C/C=C\F)cc1: 1.2
- C/C=C/C=C/c1ccc(F)cc1: 0.0

C6H7F3O3S (±0.2 kcal/mol):

- C=C(/C=C\OC(F)(F)F)S(C)(=O)=O: 0.8
- C=C(/C=C/OC(F)(F)F)S(C)(=O)=O: 0.0